**Computed heats of reaction (isolated molecules, 298.15 K, ±3 kJ/mol)**

| reaction | reaction enthalpy (kJ/mol) | ΔG (kJ/mol) |
| --- | --- | --- |
| CSN1CCOC(C(=O)O)C1 + CN -> CNC(=O)C1CN(SC)CCO1 + O | -43 | -40 |
| CSN1CCOC(C(=O)O)C1 -> CSN1CCOCC1 + O=C=O | -27 | -72 |
| CSN1CCOC(C(=O)O)C1 + C -> CSN1CCOC(C)C1 + O=CO | 22 | 13 |
| CSN1CCOC(C(=O)O)C1 + CO -> COC(=O)C1CN(SC)CCO1 + O | -14 | -9 |
| CSN1CCOC(C(=O)O)C1 + ClCl -> O=C(O)C1CN(SCCl)CCO1 + Cl | -105 | -102 |
| CSN1CCOC(C(=O)O)C1 + ClCl -> CSN1CCOC(C(=O)O)C1Cl + Cl | -128 | -125 |
| CSN1CCOC(C(C)(C)C)C1 + C -> CC(C)C + CSN1CCOC(C)C1 | 14 | 6 |
| CSN1CCOC(C(C)(C)C)C1 + ClCl -> CSN1CCOC(C(C)(C)C)C1Cl + Cl | -129 | -125 |
| CSN1CCOC(C(C)(C)C)C1 + ClCl -> CSN1CC(Cl)OC(C(C)(C)C)C1 + Cl | -136 | -133 |